Calculated positions (Å), a relaxed molecule. Atoms in the order of the SMILES, hydrogens last

**CO[C@](O)(C[C@H]1CO1)S(C)(=O)=O**

atom x y z
C1 -1.520 -1.857 1.175
O2 -0.364 -1.249 0.602
C3 -0.551 -0.521 -0.574
O4 -1.454 -1.084 -1.455
C5 0.789 -0.393 -1.276
C6 1.960 -0.201 -0.360
C7 3.095 0.624 -0.767
O8 2.146 1.112 0.186
S9 -1.299 1.139 -0.165
C10 -0.679 1.591 1.419
O11 -2.708 0.838 -0.028
O12 -0.882 2.114 -1.128
H13 -2.263 -1.117 1.471
H14 -1.969 -2.562 0.478
H15 -1.161 -2.390 2.049
H16 -2.341 -0.775 -1.212
H17 0.725 0.422 -1.995
H18 0.921 -1.327 -1.825
H19 2.136 -0.992 0.356
H20 3.066 1.122 -1.727
H21 4.077 0.418 -0.362
H22 -1.175 2.532 1.650
H23 0.396 1.725 1.345
H24 -0.944 0.828 2.144